**Electron affinities of radicals, calculated (gas phase, 298.15 K, ±2 kJ/mol)**

radical: anion | electron affinity (kJ/mol)
- O=Cc1cccc(C(=O)[CH]Br)c1: O=Cc1cccc(C(=O)[CH-]Br)c1 | 255.4